Bond strengths, computed (isolated molecules, 298.15 K, ±0.02 eV)

CS(=O)(=O)c1cccc2ccc(C3CC3)cc12

bond,radicals formed,bond dissociation enthalpy (eV)
C-S,[CH3] + O=[S](=O)c1cccc2ccc(C3CC3)cc12,3.125
C-S,C[S](=O)=O + [c]1cccc2ccc(C3CC3)cc12,3.582
C-H,CS(=O)(=O)c1cccc2ccc([C]3CC3)cc12 + [H],4.198
C-H,[CH2]S(=O)(=O)c1cccc2ccc(C3CC3)cc12 + [H],4.522
C-H,CS(=O)(=O)c1cccc2ccc(C3[CH]C3)cc12 + [H],4.705
C-H,CS(=O)(=O)c1cccc2ccc(C3CC3)[c]c12 + [H],4.855
C-H,CS(=O)(=O)c1cccc2c[c]c(C3CC3)cc12 + [H],4.872
C-H,CS(=O)(=O)c1cccc2[c]cc(C3CC3)cc12 + [H],4.904
C-H,CS(=O)(=O)c1cc[c]c2ccc(C3CC3)cc12 + [H],4.904
C-H,CS(=O)(=O)c1c[c]cc2ccc(C3CC3)cc12 + [H],4.920
C-C,CS(=O)(=O)c1cccc2cc[c]cc12 + [CH]1CC1,4.928
C-H,CS(=O)(=O)c1[c]ccc2ccc(C3CC3)cc12 + [H],4.970

O=CC1NC(=O)C1CF

bond,radicals formed,bond dissociation enthalpy (eV)
C-C,[CH]=O + O=C1N[CH]C1CF,3.519
C-H,O=C[C]1NC(=O)C1CF + [H],3.656
C-H,O=[C]C1NC(=O)C1CF + [H],3.912
C-C,O=CC1[CH]C(=O)N1 + [CH2]F,3.999
C-H,O=CC1NC(=O)C1[CH]F + [H],4.295
C-H,O=CC1NC(=O)[C]1CF + [H],4.310
N-H,O=CC1[N]C(=O)C1CF + [H],4.698
C-F,[CH2]C1C(=O)NC1C=O + [F],4.826

O=[N+]([O-])c1cn[nH]c1

bond,radicals formed,bond dissociation enthalpy (eV)
C-N,O=[N+][O-] + [c]1cn[nH]c1,3.408
N-H,O=[N+]([O-])C1=C[N]N=C1 + [H],4.932
C-H,O=[N+]([O-])c1[c]n[nH]c1 + [H],5.205
C-H,O=[N+]([O-])c1[c][nH]nc1 + [H],5.295

CC(=O)OC1CCN(F)C(=O)C1

bond,radicals formed,bond dissociation enthalpy (eV)
F-N,CC(=O)OC1CC[N]C(=O)C1 + [F],3.117
C-O,CC([O])=O + O=C1C[CH]CCN1F,3.902
C-H,CC(=O)OC1C[CH]N(F)C(=O)C1 + [H],4.127
C-C,[CH3] + O=[C]OC1CCN(F)C(=O)C1,4.130
C-H,CC(=O)OC1[CH]C(=O)N(F)CC1 + [H],4.202
C-H,[CH2]C(=O)OC1CCN(F)C(=O)C1 + [H],4.270
C-H,CC(=O)O[C]1CCN(F)C(=O)C1 + [H],4.340
C-H,CC(=O)OC1[CH]CN(F)C(=O)C1 + [H],4.412
C-O,C[C]=O + [O]C1CCN(F)C(=O)C1,4.420

CN(C)CC(N)CC1CC1

bond,radicals formed,bond dissociation enthalpy (eV)
C-C,[CH2]N(C)C + N[CH]CC1CC1,3.242
C-N,[CH3] + C[N]CC(N)CC1CC1,3.361
C-C,CN(C)C[CH]N + [CH2]C1CC1,3.391
C-N,C[N]C + [CH2]C(N)CC1CC1,3.489
C-N,CN(C)C[CH]CC1CC1 + [NH2],3.731
C-H,CN(C)C[C](N)CC1CC1 + [H],3.887
C-H,[CH2]N(C)CC(N)CC1CC1 + [H],3.992
C-H,CN(C)[CH]C(N)CC1CC1 + [H],4.035
C-H,CN(C)CC(N)[CH]C1CC1 + [H],4.235
C-C,[CH2]C(N)CN(C)C + [CH]1CC1,4.264
N-H,CN(C)CC([NH])CC1CC1 + [H],4.383
C-H,CN(C)CC(N)C[C]1CC1 + [H],4.572
C-H,CN(C)CC(N)CC1[CH]C1 + [H],4.706

COC(=O)c1ccc2nc([N+](=O)[O-])[nH]c2c1

bond,radicals formed,bond dissociation enthalpy (eV)
C-N,COC(=O)c1ccc2n[c][nH]c2c1 + O=[N+][O-],3.083
C-O,[CH3] + [O]C(=O)c1ccc2nc([N+](=O)[O-])[nH]c2c1,3.835
C-H,[CH2]OC(=O)c1ccc2nc([N+](=O)[O-])[nH]c2c1 + [H],4.313
C-O,C[O] + O=[C]c1ccc2nc([N+](=O)[O-])[nH]c2c1,4.382
N-H,COC(=O)c1ccc2c(c1)[N]C([N+](=O)[O-])=N2 + [H],4.516
C-C,CO[C]=O + O=[N+]([O-])c1nc2cc[c]cc2[nH]1,4.694
C-H,COC(=O)c1[c]cc2nc([N+](=O)[O-])[nH]c2c1 + [H],4.958
C-H,COC(=O)c1[c]c2[nH]c([N+](=O)[O-])nc2cc1 + [H],5.003
C-H,COC(=O)c1c[c]c2nc([N+](=O)[O-])[nH]c2c1 + [H],5.009

COC(=O)c1ccc(C(=O)OC)o1

bond,radicals formed,bond dissociation enthalpy (eV)
C-O,[CH3] + COC(=O)c1ccc(C([O])=O)o1,3.873
C-H,[CH2]OC(=O)c1ccc(C(=O)OC)o1 + [H],4.318
C-O,C[O] + COC(=O)c1ccc([C]=O)o1,4.350
C-C,CO[C]=O + COC(=O)c1cc[c]o1,4.896
C-H,COC(=O)c1[c]cc(C(=O)OC)o1 + [H],5.257

ON=Cc1nnns1

bond,radicals formed,bond dissociation enthalpy (eV)
N-O,[OH] + [N]=Cc1nnns1,2.870
O-H,[O]N=Cc1nnns1 + [H],3.670
C-H,ON=[C]c1nnns1 + [H],4.701
C-C,[CH]=NO + [c]1nnns1,5.011